Computed conformers of CC#C[C@@H]1C(=O)N[C@H]1c1ccncc1 (isolated molecules, atoms numbered as in the SMILES, hydrogens last, machine-learned potential, ±0.004 eV)

{"conformer": "1", "shape": "N7-C8-C9-C10 -159°", "energy_above_the_lowest_ev": 0.000}
{"conformer": "2", "shape": "N7-C8-C9-C10 -159°", "energy_above_the_lowest_ev": 0.000}
{"conformer": "3", "shape": "N7-C8-C9-C10 30°", "energy_above_the_lowest_ev": 0.001}